Computed positions (Å), displacements from the relaxed shape (Å), forces (eV/Å, ±0.009) and work on the way back, half of force times distance (eV), a distorted molecule. Atoms in the order of the SMILES, hydrogens last

# N#C[C@](O)(Br)CCCO

17
positions, displacements, forces, work
N -3.482 -0.827 1.649 0.000 0.000 0.000 -0.028 0.033 0.062 0.000
C -2.594 -0.710 0.918 0.000 0.000 0.000 0.229 -0.522 -0.627 0.000
C -1.414 -0.536 0.058 0.000 0.000 0.000 -0.270 0.521 -0.351 0.000
O -1.647 0.520 -0.769 0.000 0.000 0.000 0.039 -1.275 0.299 0.000
Br -1.281 -2.592 -1.196 0.022 -0.342 -0.209 -0.073 1.839 1.207 0.441
C -0.164 -0.434 0.937 0.000 0.000 0.000 0.109 -0.609 -0.460 0.000
C 1.194 -0.402 0.236 0.000 0.000 0.000 0.043 0.001 -0.007 0.000
C 1.583 0.906 -0.420 0.000 0.000 0.000 0.026 -0.047 0.029 0.000
O 0.818 1.071 -1.619 0.000 0.000 0.000 -0.091 0.026 0.007 0.000
H -0.809 0.755 -1.217 0.000 0.000 0.000 0.206 0.048 -0.071 0.000
H -0.187 -1.284 1.618 0.000 0.000 0.000 -0.016 -0.008 -0.025 0.000
H -0.297 0.469 1.540 0.000 0.000 0.000 -0.114 0.006 -0.055 0.000
H 1.261 -1.205 -0.498 0.000 0.000 0.000 -0.057 -0.023 0.001 0.000
H 1.947 -0.606 0.998 0.000 0.000 0.000 0.005 0.004 0.001 0.000
H 2.644 0.882 -0.672 0.000 0.000 0.000 -0.011 0.005 -0.005 0.000
H 1.403 1.744 0.259 0.000 0.000 0.000 0.006 0.020 0.001 0.000
H 1.049 1.907 -2.030 0.000 0.000 0.000 -0.005 -0.019 -0.004 0.000

Sum of the work: 0.441 eV. Energy above the relaxed shape: 0.593 eV